Conformers (calculated, gas phase, atoms numbered as in the SMILES, hydrogens last, ±0.1 kcal/mol)

Nc1ccc(/C=C(\O)C[SiH3])cc1:

conformer: shape | ΔE (kcal/mol)
1: H13-N1-C2-C3 -157°; C4-C5-C6-C7 46°; C6-C7-O8-H18 5°; C6-C7-C9-Si10 113° | 0.00
2: H13-N1-C2-C3 27°; C4-C5-C6-C7 134°; C6-C7-O8-H18 -5°; C6-C7-C9-Si10 105° | 0.01
3: H13-N1-C2-C3 -155°; C4-C5-C6-C7 -179°; C6-C7-O8-H18 175°; C6-C7-C9-Si10 -111° | 2.01
4: H13-N1-C2-C3 27°; C4-C5-C6-C7 -180°; C6-C7-O8-H18 -180°; C6-C7-C9-Si10 0° | 2.44

Nc1ccc(C/C(O)=C/CF)cc1:

1: H14-N1-C2-C3 27°; C4-C5-C6-C7 90°; C5-C6-C7-O8 177°; C6-C7-O8-H20 168°; C7-C9-C10-F11 37° | 0.00
2: H14-N1-C2-C3 27°; C4-C5-C6-C7 -89°; C5-C6-C7-O8 177°; C6-C7-O8-H20 166°; C7-C9-C10-F11 41° | 0.08
3: H14-N1-C2-C3 -27°; C4-C5-C6-C7 89°; C5-C6-C7-O8 180°; C6-C7-O8-H20 180°; C7-C9-C10-F11 0° | 0.18
4: H14-N1-C2-C3 157°; C4-C5-C6-C7 118°; C5-C6-C7-O8 -51°; C6-C7-O8-H20 22°; C7-C9-C10-F11 126° | 0.59
5: H14-N1-C2-C3 -156°; C4-C5-C6-C7 -92°; C5-C6-C7-O8 69°; C6-C7-O8-H20 -175°; C7-C9-C10-F11 -8° | 1.24

O=C(O)/C=C(\O)CF:

1: O1-C2-O3-H9 0°; O1-C2-C4-C5 0°; C4-C5-O6-H11 0°; C4-C5-C7-F8 0°; hydrogen bond O6-H···O1 1.72 Å | 0.00
2: O1-C2-O3-H9 0°; O1-C2-C4-C5 1°; C4-C5-O6-H11 -1°; C4-C5-C7-F8 118°; hydrogen bond O6-H···O1 1.75 Å | 1.99
3: O1-C2-O3-H9 180°; O1-C2-C4-C5 0°; C4-C5-O6-H11 0°; C4-C5-C7-F8 -1°; hydrogen bond O6-H···O1 1.69 Å | 4.13
4: O1-C2-O3-H9 0°; O1-C2-C4-C5 -180°; C4-C5-O6-H11 0°; C4-C5-C7-F8 0° | 4.73
5: O1-C2-O3-H9 0°; O1-C2-C4-C5 -179°; C4-C5-O6-H11 -2°; C4-C5-C7-F8 118° | 6.32

O=C(O)C/C(O)=C\CCl:

1: O1-C2-O3-H10 0°; O1-C2-C4-C5 -35°; C2-C4-C5-O6 46°; C4-C5-O6-H13 -26°; C5-C7-C8-Cl9 92°; hydrogen bond O6-H···O1 1.86 Å | 0.00
2: O1-C2-O3-H10 1°; O1-C2-C4-C5 31°; C2-C4-C5-O6 89°; C4-C5-O6-H13 -176°; C5-C7-C8-Cl9 -96° | 1.58
3: O1-C2-O3-H10 -1°; O1-C2-C4-C5 128°; C2-C4-C5-O6 -69°; C4-C5-O6-H13 178°; C5-C7-C8-Cl9 96° | 2.11
4: O1-C2-O3-H10 0°; O1-C2-C4-C5 7°; C2-C4-C5-O6 74°; C4-C5-O6-H13 -172°; C5-C7-C8-Cl9 104° | 2.54
5: O1-C2-O3-H10 -2°; O1-C2-C4-C5 122°; C2-C4-C5-O6 64°; C4-C5-O6-H13 -25°; C5-C7-C8-Cl9 102° | 2.61

O=C(O)C/C(O)=C/Oc1ccccc1:

1: O1-C2-O3-H15 1°; O1-C2-C4-C5 -137°; C2-C4-C5-O6 64°; C4-C5-O6-H18 -179°; C5-C7-O8-C9 -124° | 0.00
2: O1-C2-O3-H15 1°; O1-C2-C4-C5 24°; C2-C4-C5-O6 70°; C4-C5-O6-H18 -175°; C5-C7-O8-C9 139° | 0.19
3: O1-C2-O3-H15 1°; O1-C2-C4-C5 14°; C2-C4-C5-O6 -174°; C4-C5-O6-H18 -179°; C5-C7-O8-C9 139° | 0.24
4: O1-C2-O3-H15 177°; O1-C2-C4-C5 -141°; C2-C4-C5-O6 -66°; C4-C5-O6-H18 176°; C5-C7-O8-C9 -141° | 1.02

O=C(O)C/C(O)=C\Oc1ccccc1:

1: O1-C2-O3-H15 -1°; O1-C2-C4-C5 -19°; C2-C4-C5-O6 50°; C4-C5-O6-H18 -41°; C5-C7-O8-C9 136°; hydrogen bond O6-H···O1 1.94 Å | 0.00
2: O1-C2-O3-H15 -1°; O1-C2-C4-C5 132°; C2-C4-C5-O6 66°; C4-C5-O6-H18 -38°; C5-C7-O8-C9 137° | 2.49
3: O1-C2-O3-H15 2°; O1-C2-C4-C5 -127°; C2-C4-C5-O6 -68°; C4-C5-O6-H18 37°; C5-C7-O8-C9 132° | 2.55
4: O1-C2-O3-H15 1°; O1-C2-C4-C5 19°; C2-C4-C5-O6 74°; C4-C5-O6-H18 -174°; C5-C7-O8-C9 112° | 2.58
5: O1-C2-O3-H15 1°; O1-C2-C4-C5 15°; C2-C4-C5-O6 74°; C4-C5-O6-H18 -169°; C5-C7-O8-C9 -132° | 3.30